Conformers (calculated, gas phase, atoms numbered as in the SMILES, hydrogens last, machine-learned potential, ±0.1 kcal/mol):

C#CCCC=C=CC(N)=O

conformer	shape	relative energy (kcal/mol)
1	C2-C3-C4-C5 71°; C3-C4-C5-C6 17°; C6-C7-C8-N9 13°; C7-C8-N9-H18 20°	0.00
2	C2-C3-C4-C5 -180°; C3-C4-C5-C6 -1°; C6-C7-C8-N9 -1°; C7-C8-N9-H18 13°	0.99
3	C2-C3-C4-C5 -59°; C3-C4-C5-C6 -118°; C6-C7-C8-N9 1°; C7-C8-N9-H18 14°	1.01
4	C2-C3-C4-C5 -61°; C3-C4-C5-C6 -119°; C6-C7-C8-N9 1°; C7-C8-N9-H18 -11°	1.09
5	C2-C3-C4-C5 -177°; C3-C4-C5-C6 -115°; C6-C7-C8-N9 -1°; C7-C8-N9-H18 -3°	1.56

C#CCOC(=S)CCOC

conformer	shape	relative energy (kcal/mol)
1	C2-C3-O4-C5 179°; C3-O4-C5-S6 2°; O4-C5-C7-C8 51°; C5-C7-C8-O9 60°; C7-C8-O9-C10 -178°	0.00
2	C2-C3-O4-C5 179°; C3-O4-C5-S6 0°; O4-C5-C7-C8 78°; C5-C7-C8-O9 -179°; C7-C8-O9-C10 -180°	0.30
3	C2-C3-O4-C5 178°; C3-O4-C5-S6 3°; O4-C5-C7-C8 97°; C5-C7-C8-O9 -54°; C7-C8-O9-C10 -70°	0.34
4	C2-C3-O4-C5 179°; C3-O4-C5-S6 0°; O4-C5-C7-C8 -84°; C5-C7-C8-O9 177°; C7-C8-O9-C10 76°	1.08
5	C2-C3-O4-C5 178°; C3-O4-C5-S6 0°; O4-C5-C7-C8 79°; C5-C7-C8-O9 179°; C7-C8-O9-C10 77°	1.19

C=C(SC)[C@H]1C[C@H](NN)CCN1

conformer	shape	relative energy (kcal/mol)
1	C1-C2-S3-C4 -6°; C1-C2-C5-C6 101°; C6-C7-N8-N9 70°; C7-N8-N9-H23 -157°; C2 on C5 equatorial; N8 on C7 axial	0.00
2	C1-C2-S3-C4 131°; C1-C2-C5-C6 128°; C6-C7-N8-N9 71°; C7-N8-N9-H23 29°; C2 on C5 equatorial; N8 on C7 axial	1.90
3	C1-C2-S3-C4 138°; C1-C2-C5-C6 -86°; C6-C7-N8-N9 69°; C7-N8-N9-H23 82°; C2 on C5 equatorial; N8 on C7 axial	2.14
4	C1-C2-S3-C4 136°; C1-C2-C5-C6 -84°; C6-C7-N8-N9 172°; C7-N8-N9-H23 -85°; C2 on C5 equatorial; N8 on C7 axial	3.53
5	C1-C2-S3-C4 -76°; C1-C2-C5-C6 112°; C6-C7-N8-N9 72°; C7-N8-N9-H23 -88°; C2 on C5 equatorial; N8 on C7 axial	3.55

O=C(O)C[C@H](O)/C=C\C(=O)Oc1ccccc1

conformer	shape	relative energy (kcal/mol)
1	O1-C2-O3-H18 1°; O1-C2-C4-C5 10°; C2-C4-C5-O6 -61°; C4-C5-O6-H22 63°; C4-C5-C7-C8 -79°; hydrogen bond O6-H···O1 2.08 Å	0.00
2	O1-C2-O3-H18 0°; O1-C2-C4-C5 8°; C2-C4-C5-O6 -61°; C4-C5-O6-H22 64°; C4-C5-C7-C8 -81°; hydrogen bond O6-H···O1 2.09 Å	0.06
3	O1-C2-O3-H18 0°; O1-C2-C4-C5 0°; C2-C4-C5-O6 -174°; C4-C5-O6-H22 168°; C4-C5-C7-C8 -175°; hydrogen bond O6-H···O10 1.94 Å	1.79
4	O1-C2-O3-H18 1°; O1-C2-C4-C5 10°; C2-C4-C5-O6 -63°; C4-C5-O6-H22 64°; C4-C5-C7-C8 -84°; hydrogen bond O6-H···O1 2.10 Å	1.91
5	O1-C2-O3-H18 0°; O1-C2-C4-C5 -96°; C2-C4-C5-O6 -178°; C4-C5-O6-H22 167°; C4-C5-C7-C8 -174°; hydrogen bond O6-H···O10 1.95 Å	2.52

CC(=O)[C@]1(S(=O)(=O)NC(C)C)CO[C@@H](CO)N1

conformer	shape	relative energy (kcal/mol)
1	C1-C2-C4-S5 74°; C2-C4-S5-O6 -58°; C4-S5-N8-C9 93°; S5-N8-C9-C10 -147°; O13-C14-C15-O16 58°; hydrogen bond O16-H···O7 1.98 Å; hydrogen bond N17-H···O3 2.06 Å	0.00
2	C1-C2-C4-S5 60°; C2-C4-S5-O6 170°; C4-S5-N8-C9 94°; S5-N8-C9-C10 88°; O13-C14-C15-O16 58°; hydrogen bond O16-H···O6 1.94 Å; hydrogen bond N17-H···O3 2.03 Å	0.07
3	C1-C2-C4-S5 -96°; C2-C4-S5-O6 175°; C4-S5-N8-C9 -109°; S5-N8-C9-C10 -85°; O13-C14-C15-O16 63°	1.97
4	C1-C2-C4-S5 -109°; C2-C4-S5-O6 149°; C4-S5-N8-C9 -108°; S5-N8-C9-C10 -81°; O13-C14-C15-O16 63°; hydrogen bond N17-H···O6 2.16 Å	2.34
5	C1-C2-C4-S5 -97°; C2-C4-S5-O6 169°; C4-S5-N8-C9 -104°; S5-N8-C9-C10 149°; O13-C14-C15-O16 70°; hydrogen bond N17-H···O16 2.19 Å	4.90

C#CC/C(=C/C=C)C(=O)[S@](C)=O

conformer	shape	relative energy (kcal/mol)
1	C2-C3-C4-C5 -133°; C4-C5-C6-C7 179°; C3-C4-C8-O9 -141°; C4-C8-S10-C11 128°	0.00
2	C2-C3-C4-C5 -15°; C4-C5-C6-C7 180°; C3-C4-C8-O9 -146°; C4-C8-S10-C11 142°	0.37
3	C2-C3-C4-C5 3°; C4-C5-C6-C7 180°; C3-C4-C8-O9 136°; C4-C8-S10-C11 115°	0.59
4	C2-C3-C4-C5 -121°; C4-C5-C6-C7 178°; C3-C4-C8-O9 44°; C4-C8-S10-C11 119°	1.29